Tautomers, calculated (gas phase, 298.15 K, ±0.4 kcal/mol):

tautomer A,tautomer B,ΔH (A to B) (kcal/mol),ΔG (A to B) (kcal/mol)
CC(=O)Nc1csc(N(C)C)n1,CC(O)=Nc1csc(N(C)C)n1,6.8,7.6
CC(=O)Nc1csc(N(C)C)n1,C=C(O)Nc1csc(N(C)C)n1,24.4,24.9
N#CCN=CC[N+](=O)[O-],N#CCN=CC=[N+]([O-])O,4.5,5.7
N#CCN=CC[N+](=O)[O-],N#CCNC=C=[N+]([O-])O,40.9,40.5
N#CCN=CC[N+](=O)[O-],N#CCNC=C[N+](=O)[O-],-4.4,-3.7
CCCC(=O)N(C)Cc1ccc(N)cc1,CCC=C(O)N(C)Cc1ccc(N)cc1,23.9,24.3
CCc1ccnc(S)n1,CCc1cc[nH]c(=S)n1,6.7,6.8
CCc1ccnc(S)n1,CC=C1C=CN=C(S)N1,18.1,17.4
CCc1ccnc(S)n1,CC=C1C=CNC(S)=N1,19.1,17.8